Geometry, computed (isolated molecules, Å, at the energy minimum)

CN(C)[C@H]1C[C@H]2CCC[C@@H]2[C@H]2[C@H](CC[C@H]2Br)C1, C15H26BrN

43
CN(C)[C@H]1C[C@H]2CCC[C@@H]2[C@H]2[C@H](CC[C@H]2Br)C1 C15H26BrN
C -3.007 -2.200 0.599
N -2.371 -1.116 1.325
C -2.059 -1.530 2.679
C -1.209 -0.546 0.629
C -0.123 -1.564 0.267
C 1.236 -0.944 -0.009
C 2.260 -1.972 -0.496
C 3.425 -1.146 -1.064
C 2.824 0.244 -1.367
C 1.311 0.108 -1.129
C 0.623 1.472 -1.026
C -0.937 1.516 -0.925
C -1.242 2.644 0.073
C -0.014 3.544 0.004
C 1.137 2.550 -0.056
Br 1.527 1.973 1.790
C -1.674 0.215 -0.616
H -2.390 -3.109 0.549
H -3.942 -2.458 1.094
H -3.239 -1.886 -0.418
H -1.381 -2.395 2.731
H -1.600 -0.702 3.218
H -2.982 -1.804 3.190
H -0.777 0.168 1.336
H -0.442 -2.137 -0.611
H -0.003 -2.284 1.082
H 1.611 -0.499 0.913
H 1.802 -2.572 -1.287
H 2.568 -2.657 0.294
H 4.230 -1.061 -0.335
H 3.848 -1.609 -1.954
H 3.231 0.981 -0.673
H 3.045 0.592 -2.376
H 0.876 -0.373 -2.016
H 0.862 1.943 -1.989
H -1.302 1.841 -1.902
H -1.344 2.243 1.083
H -2.168 3.164 -0.170
H -0.017 4.110 -0.933
H 0.078 4.247 0.828
H 2.081 2.981 -0.370
H -2.728 0.468 -0.477
H -1.621 -0.442 -1.488

Rotational constants (GHz): 0.434, 0.324, 0.261

CN(C)[C@H]1C[C@@H]2CCC[C@H]2[C@H]2[C@H](CC[C@H]2Br)C1, C15H26BrN

43
CN(C)[C@H]1C[C@@H]2CCC[C@H]2[C@H]2[C@H](CC[C@H]2Br)C1 C15H26BrN
C 2.365 2.230 -1.336
N 1.804 0.892 -1.420
C 2.498 0.161 -2.469
C 1.891 0.170 -0.144
C 1.312 0.978 1.015
C -0.173 1.303 0.919
C -0.619 2.312 2.011
C -1.808 1.667 2.742
C -2.349 0.651 1.743
C -1.078 0.072 1.120
C -1.346 -0.733 -0.138
C -0.122 -1.259 -0.948
C -0.495 -2.698 -1.362
C -2.011 -2.772 -1.213
C -2.270 -1.942 0.032
Br -1.815 -3.023 1.619
C 1.238 -1.217 -0.251
H 2.375 2.669 -2.332
H 3.397 2.232 -0.950
H 1.757 2.867 -0.699
H 3.558 -0.013 -2.222
H 2.029 -0.803 -2.648
H 2.454 0.733 -3.394
H 2.958 0.004 0.094
H 1.881 1.902 1.133
H 1.483 0.405 1.931
H -0.376 1.725 -0.069
H -0.915 3.256 1.554
H 0.199 2.534 2.697
H -2.551 2.395 3.063
H -1.460 1.141 3.633
H -2.982 -0.110 2.201
H -2.933 1.157 0.967
H -0.609 -0.575 1.868
H -1.908 -0.070 -0.809
H -0.045 -0.642 -1.842
H -0.031 -3.412 -0.680
H -0.157 -2.936 -2.370
H -2.406 -3.784 -1.147
H -2.500 -2.265 -2.050
H -3.309 -1.677 0.198
H 1.909 -1.882 -0.800
H 1.159 -1.643 0.752

Rotational constants (GHz): 0.521, 0.283, 0.210